Calculated conformers of O=NOc1cccc(CF)c1 (isolated molecules, atoms numbered as in the SMILES, hydrogens last, machine-learned potential, ±0.4 kJ/mol)

| conformer | shape | relative energy (kJ/mol) |
| --- | --- | --- |
| 1 | O1-N2-O3-C4 -178°; N2-O3-C4-C5 50°; C7-C8-C9-F10 178° | 0.00 |
| 2 | O1-N2-O3-C4 -178°; N2-O3-C4-C5 -131°; C7-C8-C9-F10 -2° | 0.16 |